Enthalpies of isomers of C6H9BrN2S, calculated (gas phase, 298.15 K, ±0.5 kcal/mol):

{"isomer": "CCn1cnc(S)c1CBr", "enthalpy_above_the_lowest_of_these_kcal_per_mol": 0.0}
{"isomer": "CCc1nc(CN)sc1Br", "enthalpy_above_the_lowest_of_these_kcal_per_mol": 3.3}